Isomers (computed, gas phase, 298.15 K):

C14H15NO (±0.3 kcal/mol)

isomer,ΔH relative to the lowest isomer listed (kcal/mol)
C#C[C@@H](C=C)N/C=C\c1ccc(OC)cc1,0.0
C#C[C@@H](C=C)N/C=C/c1ccc(OC)cc1,0.0

C7H9NO3S (±0.5 kcal/mol)

isomer,ΔH relative to the lowest isomer listed (kcal/mol)
O=S(=O)(CNO)c1ccccc1,37.0
CS(=O)(=O)c1cccc(NO)c1,32.8
COc1cncc(S(C)(=O)=O)c1,13.5
COc1ccc(S(C)(=O)=O)nc1,12.6
CSc1cc(OC(C)=O)oc1N,0.4
COC(=O)c1cc(N)oc1SC,0.0

C12H13NO (±0.2 kcal/mol)

isomer,ΔH relative to the lowest isomer listed (kcal/mol)
C=CC(C=C)O/C=C/c1ccncc1,0.8
C=CC(C=C)O/C=C\c1ccncc1,0.0

C9H9BClNO4 (±0.3 kcal/mol)

isomer,ΔH relative to the lowest isomer listed (kcal/mol)
O=C(CB(O)O)O/N=C\c1ccc(Cl)cc1,3.2
O=C(CB(O)O)O/N=C/c1ccc(Cl)cc1,0.0

C10H13NO (±0.2 kcal/mol)

isomer,ΔH relative to the lowest isomer listed (kcal/mol)
COc1ccc([C@@H]2N[C@@H]2C)cc1,0.0
COc1ccc([C@@H]2N[C@H]2C)cc1,0.0

C4H7BO5 (±0.5 kcal/mol)

isomer,ΔH relative to the lowest isomer listed (kcal/mol)
COCC(=O)C(=O)B(O)O,48.5
CC(=O)O[C@@H]1O[C@@H]1B(O)O,34.6
O=C(CCO)C(=O)B(O)O,33.9
O=C(O)CO/C=C/B(O)O,24.9
COC(=O)CC(=O)B(O)O,19.5
O=C(/C=C\B(O)O)OCO,19.0
CC(=O)OCC(=O)B(O)O,17.6
O=C(O)CCC(=O)B(O)O,8.2
O=C(C=C(O)O)CB(O)O,3.5
O=C(O)CC(=O)CB(O)O,0.0